Bond dissociation enthalpy by substituent, calculated (gas phase, 298.15 K, machine-learned potential, ±0.6 kcal/mol)

substituent,molecule,product,bond dissociation enthalpy (kcal/mol)
hydroxymethyl,CCCNS(=O)(=O)c1cccc(CO)c1,CCCNS(=O)(=O)c1c[c]cc(CO)c1 + [H],113.0
fluoro,CCCNS(=O)(=O)c1cccc(F)c1,CCCNS(=O)(=O)c1c[c]cc(F)c1 + [H],113.4
formyl,CCCNS(=O)(=O)c1cccc(C=O)c1,CCCNS(=O)(=O)c1c[c]cc(C=O)c1 + [H],113.3
carboxy,CCCNS(=O)(=O)c1cccc(C(=O)O)c1,CCCNS(=O)(=O)c1c[c]cc(C(=O)O)c1 + [H],113.5
dimethylamino,CCCNS(=O)(=O)c1cccc(N(C)C)c1,CCCNS(=O)(=O)c1c[c]cc(N(C)C)c1 + [H],112.5
hydroxy,CCCNS(=O)(=O)c1cccc(O)c1,CCCNS(=O)(=O)c1c[c]cc(O)c1 + [H],113.1
acetyl,CCCNS(=O)(=O)c1cccc(C(C)=O)c1,CCCNS(=O)(=O)c1c[c]cc(C(C)=O)c1 + [H],113.2
cyclopropyl,CCCNS(=O)(=O)c1cccc(C2CC2)c1,CCCNS(=O)(=O)c1c[c]cc(C2CC2)c1 + [H],112.9

substituent,molecule,product,bond dissociation enthalpy (kcal/mol)
chloromethyl,ClCc1cccc(CC2CO2)c1,ClCc1c[c]cc(CC2CO2)c1 + [H],112.8
4-pyridyl,c1cc(CC2CO2)cc(-c2ccncc2)c1,[c]1cc(CC2CO2)cc(-c2ccncc2)c1 + [H],112.7
methylsulfonyl,CS(=O)(=O)c1cccc(CC2CO2)c1,CS(=O)(=O)c1c[c]cc(CC2CO2)c1 + [H],113.1
phenyl,c1ccc(-c2cccc(CC3CO3)c2)cc1,[c]1cc(CC2CO2)cc(-c2ccccc2)c1 + [H],112.5
methylthio,CSc1cccc(CC2CO2)c1,CSc1c[c]cc(CC2CO2)c1 + [H],112.5
hydroxy,Oc1cccc(CC2CO2)c1,Oc1c[c]cc(CC2CO2)c1 + [H],112.6
H,benzyloxirane (c1ccc(CC2CO2)cc1),[c]1cccc(CC2CO2)c1 + [H],112.5